Conformers (calculated, isolated molecules, atoms numbered as in the SMILES, hydrogens last, ±0.1 kcal/mol):

COC(=O)[C@H]1N(C(=O)c2cscn2)C[C@@H](F)CC[C@]1(F)OC:

| conformer | shape | ΔE (kcal/mol) |
| --- | --- | --- |
| 1 | C1-O2-C3-O4 -1°; O2-C3-C5-N6 166°; C5-N6-C7-O8 -2°; N6-C7-C9-C10 -158°; C18-C19-O21-C22 75° | 0.00 |
| 2 | C1-O2-C3-O4 -4°; O2-C3-C5-N6 174°; C5-N6-C7-O8 170°; N6-C7-C9-C10 147°; C18-C19-O21-C22 76° | 1.43 |
| 3 | C1-O2-C3-O4 -2°; O2-C3-C5-N6 156°; C5-N6-C7-O8 -1°; N6-C7-C9-C10 -158°; C18-C19-O21-C22 -65° | 2.41 |
| 4 | C1-O2-C3-O4 -1°; O2-C3-C5-N6 -26°; C5-N6-C7-O8 2°; N6-C7-C9-C10 -158°; C18-C19-O21-C22 -70° | 3.28 |

COC(=O)[C@H]1N(C(=O)c2cscn2)C[C@@H](F)CC[C@@]1(F)OC:

| conformer | shape | ΔE (kcal/mol) |
| --- | --- | --- |
| 1 | C1-O2-C3-O4 0°; O2-C3-C5-N6 106°; C5-N6-C7-O8 -160°; N6-C7-C9-C10 -159°; C18-C19-O21-C22 -53° | 0.00 |
| 2 | C1-O2-C3-O4 0°; O2-C3-C5-N6 103°; C5-N6-C7-O8 2°; N6-C7-C9-C10 -158°; C18-C19-O21-C22 -54° | 0.68 |
| 3 | C1-O2-C3-O4 0°; O2-C3-C5-N6 80°; C5-N6-C7-O8 3°; N6-C7-C9-C10 -159°; C18-C19-O21-C22 -52° | 0.86 |
| 4 | C1-O2-C3-O4 -2°; O2-C3-C5-N6 -18°; C5-N6-C7-O8 -161°; N6-C7-C9-C10 -156°; C18-C19-O21-C22 -178° | 2.78 |
| 5 | C1-O2-C3-O4 -1°; O2-C3-C5-N6 121°; C5-N6-C7-O8 7°; N6-C7-C9-C10 -155°; C18-C19-O21-C22 -59° | 2.87 |